## Enthalpies of homolysis, calculated (gas phase, 298.15 K, some bonds left out, ±1.9 kJ/mol)

### C=CC(=C)N(C)C

bond  radicals formed                          enthalpy of homolysis (kJ/mol)
C-C   vinyl radical ([CH]=C) + C=[C]N(C)C      456
C-N   C=[C]C=C + C[N]C                         350
C-N   C=CC(=C)[N]C + methyl radical ([CH3])    293
C-H   [CH]=CC(=C)N(C)C + hydrogen atom ([H])   467
C-H   C=[C]C(=C)N(C)C + hydrogen atom ([H])    435
C-H   [CH]=C(C=C)N(C)C + hydrogen atom ([H])   475
C-H   [CH2]N(C)C(=C)C=C + hydrogen atom ([H])  380

### FC(F)c1ncn[nH]1

bond  radicals formed                          enthalpy of homolysis (kJ/mol)
C-F   fluorine atom ([F]) + F[CH]c1ncn[nH]1    452
C-C   F[CH]F + [c]1ncn[nH]1                    461
C-H   F[C](F)c1ncn[nH]1 + hydrogen atom ([H])  435
C-H   FC(F)c1n[c]n[nH]1 + hydrogen atom ([H])  500
N-H   FC(F)C1=NC=N[N]1 + hydrogen atom ([H])   466

### CCCCCCSC

bond  radicals formed                       enthalpy of homolysis (kJ/mol)
C-C   methyl radical ([CH3]) + [CH2]CCCCSC  374
C-C   ethyl radical ([CH2]C) + [CH2]CCCSC   370
C-C   [CH2]CC + [CH2]CCSC                   371
C-C   [CH2]CCC + [CH2]CSC                   368
C-C   [CH2]CCCC + [CH2]SC                   340
C-S   [CH2]CCCCC + C[S]                     304
C-S   CCCCCC[S] + methyl radical ([CH3])    305
C-H   [CH2]CCCCCSC + hydrogen atom ([H])    424
C-H   C[CH]CCCCSC + hydrogen atom ([H])     412
C-H   CC[CH]CCCSC + hydrogen atom ([H])     414
C-H   CCC[CH]CCSC + hydrogen atom ([H])     414
C-H   CCCC[CH]CSC + hydrogen atom ([H])     407
C-H   CCCCC[CH]SC + hydrogen atom ([H])     387
C-H   [CH2]SCCCCCC + hydrogen atom ([H])    389

### Nc1ccc([N+](=O)[O-])s1

bond  radicals formed                                  enthalpy of homolysis (kJ/mol)
C-N   amino radical ([NH2]) + O=[N+]([O-])c1cc[c]s1    448
N-H   [NH]c1ccc([N+](=O)[O-])s1 + hydrogen atom ([H])  348
C-H   Nc1[c]cc([N+](=O)[O-])s1 + hydrogen atom ([H])   489
C-H   Nc1c[c]c([N+](=O)[O-])s1 + hydrogen atom ([H])   494
C-N   Nc1cc[c]s1 + O=[N+][O-]                          322

### CSC(C)C=O

bond  radicals formed                      enthalpy of homolysis (kJ/mol)
C-S   methyl radical ([CH3]) + CC([S])C=O  314
C-S   C[S] + C[CH]C=O                      266
C-C   CS[CH]C=O + methyl radical ([CH3])   307
C-C   C[CH]SC + formyl radical ([CH]=O)    323
C-H   [CH2]SC(C)C=O + hydrogen atom ([H])  396
C-H   CS[C](C)C=O + hydrogen atom ([H])    344
C-H   [CH2]C(C=O)SC + hydrogen atom ([H])  421
C-H   CSC(C)[C]=O + hydrogen atom ([H])    378

### BrC1C=N1

bond  radicals formed                   enthalpy of homolysis (kJ/mol)
C-Br  bromine atom ([Br]) + [CH]1C=N1   308
C-H   Br[C]1C=N1 + hydrogen atom ([H])  428
C-H   BrC1[C]=N1 + hydrogen atom ([H])  423

### O=C(CC(F)(F)F)NO

bond  radicals formed                               enthalpy of homolysis (kJ/mol)
C-C   [CH2]C(=O)NO + F[C](F)F                       390
C-F   O=C(C[C](F)F)NO + fluorine atom ([F])         531
C-N   O=[C]CC(F)(F)F + [NH]O                        328
N-O   [NH]C(=O)CC(F)(F)F + hydroxyl radical ([OH])  296
C-H   O=C([CH]C(F)(F)F)NO + hydrogen atom ([H])     421
N-H   O=C(CC(F)(F)F)[N]O + hydrogen atom ([H])      360
O-H   [O]NC(=O)CC(F)(F)F + hydrogen atom ([H])      330

### CC(O)CCC(F)(F)F

bond  radicals formed                            enthalpy of homolysis (kJ/mol)
C-C   methyl radical ([CH3]) + O[CH]CCC(F)(F)F   367
C-O   C[CH]CCC(F)(F)F + hydroxyl radical ([OH])  402
C-C   C[CH]O + [CH2]CC(F)(F)F                    367
C-C   [CH2]C(C)O + [CH2]C(F)(F)F                 394
C-C   [CH2]CC(C)O + F[C](F)F                     425
C-F   CC(O)CC[C](F)F + fluorine atom ([F])       536
C-H   [CH2]C(O)CCC(F)(F)F + hydrogen atom ([H])  428
C-H   C[C](O)CCC(F)(F)F + hydrogen atom ([H])    395
O-H   CC([O])CCC(F)(F)F + hydrogen atom ([H])    447
C-H   CC(O)[CH]CC(F)(F)F + hydrogen atom ([H])   420
C-H   CC(O)C[CH]C(F)(F)F + hydrogen atom ([H])   429